Conformers, calculated (isolated molecules, atoms numbered as in the SMILES, hydrogens last, machine-learned potential, ±0.1 kcal/mol):

**NC[C@@]12CSCC[C@@H]([N+](=O)[O-])C[C@@]1(Cl)CCCN2**

conformer  shape                                                                                                                                  relative energy (kcal/mol)
1          H19-N1-C2-C3 -81°; N1-C2-C3-C4 59°; C7-C8-N9-O10 -97°; C2 on C3 axial; C4 on C3 equatorial; C12 on C13 equatorial; Cl14 on C13 axial   0.00
2          H19-N1-C2-C3 178°; N1-C2-C3-C4 52°; C7-C8-N9-O10 95°; C2 on C3 axial; C4 on C3 equatorial; C12 on C13 equatorial; Cl14 on C13 axial    0.50
3          H19-N1-C2-C3 56°; N1-C2-C3-C4 67°; C7-C8-N9-O10 83°; C2 on C3 axial; C4 on C3 equatorial; C12 on C13 equatorial; Cl14 on C13 axial     2.69
4          H19-N1-C2-C3 155°; N1-C2-C3-C4 -166°; C7-C8-N9-O10 86°; C2 on C3 axial; C4 on C3 equatorial; C12 on C13 equatorial; Cl14 on C13 axial  3.47

**NC[C@@]12CSCC[C@@H]([N+](=O)[O-])C[C@]1(Cl)CCCN2**

conformer  shape                                                                                                                                                                   relative energy (kcal/mol)
1          H19-N1-C2-C3 153°; N1-C2-C3-C4 65°; C7-C8-N9-O10 -103°; C2 on C3 axial; C4 on C3 equatorial; C12 on C13 axial; Cl14 on C13 equatorial                                   0.00
2          H19-N1-C2-C3 104°; N1-C2-C3-C4 70°; C7-C8-N9-O10 69°; C2 on C3 axial; C4 on C3 equatorial; C12 on C13 axial; Cl14 on C13 equatorial                                     0.38
3          H19-N1-C2-C3 -148°; N1-C2-C3-C4 149°; C7-C8-N9-O10 84°; C2 on C3 equatorial; C4 on C3 axial; C12 on C13 equatorial; Cl14 on C13 axial; hydrogen bond N18-H···N1 2.13 Å  1.00
4          H19-N1-C2-C3 -64°; N1-C2-C3-C4 67°; C7-C8-N9-O10 -105°; C2 on C3 axial; C4 on C3 equatorial; C12 on C13 axial; Cl14 on C13 equatorial                                   2.06
5          H19-N1-C2-C3 30°; N1-C2-C3-C4 65°; C7-C8-N9-O10 -19°; C2 on C3 axial; C4 on C3 equatorial; C12 on C13 axial; Cl14 on C13 equatorial                                     2.77

**NC[C@@]12CSCC[C@H]([N+](=O)[O-])C[C@]1(Cl)CCCN2**

conformer  shape                                                                                                                                                                 relative energy (kcal/mol)
1          H19-N1-C2-C3 55°; N1-C2-C3-C4 64°; C7-C8-N9-O10 -92°; C2 on C3 axial; C4 on C3 equatorial; C12 on C13 axial; Cl14 on C13 equatorial                                   0.00
2          H19-N1-C2-C3 -89°; N1-C2-C3-C4 71°; C7-C8-N9-O10 84°; C2 on C3 axial; C4 on C3 equatorial; C12 on C13 axial; Cl14 on C13 equatorial; hydrogen bond N1-H···N18 2.27 Å  0.71
3          H19-N1-C2-C3 158°; N1-C2-C3-C4 -38°; C7-C8-N9-O10 -93°; C2 on C3 axial; C4 on C3 equatorial; C12 on C13 axial; Cl14 on C13 equatorial                                 2.65
4          H19-N1-C2-C3 88°; N1-C2-C3-C4 71°; C7-C8-N9-O10 -108°; C2 on C3 axial; C4 on C3 equatorial; C12 on C13 axial; Cl14 on C13 equatorial                                  3.23
5          H19-N1-C2-C3 87°; N1-C2-C3-C4 -171°; C7-C8-N9-O10 85°; C2 on C3 axial; C4 on C3 equatorial; C12 on C13 axial; Cl14 on C13 equatorial                                  3.46

**C#Cc1nnoc1C(=O)c1ccc(P(C)C)cn1**

conformer  shape                                                        relative energy (kcal/mol)
1          O6-C7-C8-O9 32°; C7-C8-C10-C11 -159°; C12-C13-P14-C15 -167°  0.00
2          O6-C7-C8-O9 36°; C7-C8-C10-C11 -163°; C12-C13-P14-C15 169°   0.08
3          O6-C7-C8-O9 -33°; C7-C8-C10-C11 160°; C12-C13-P14-C15 45°    0.35
4          O6-C7-C8-O9 -33°; C7-C8-C10-C11 161°; C12-C13-P14-C15 129°   0.36
5          O6-C7-C8-O9 32°; C7-C8-C10-C11 -159°; C12-C13-P14-C15 76°    0.50